## Enthalpies of isomers, calculated (isolated molecules, 298.15 K, from a machine-learned potential, ±0.011 eV)

### C8H8BNO4

isomer: ΔH relative to the lowest isomer listed (eV)
- O=[N+]([O-])c1ccc(/C=C/B(O)O)cc1: 0.000
- O=[N+]([O-])c1ccc(/C=C\B(O)O)cc1: 0.125

### C5H7F3O

- FC(F)C[C@H](F)[C@H]1CO1: 0.000
- FC(F)C[C@H](F)[C@@H]1CO1: 0.001

### C13H23N3O3S

- O=C(N[C@H]1SCO[C@@]2(NO)CCN[C@@H]12)C1CCCCC1: 0.000
- O=C(N[C@H]1SCO[C@]2(NO)CCN[C@H]12)C1CCCCC1: 0.062
- O=C(N[C@H]1SCO[C@]2(NO)CCN[C@@H]12)C1CCCCC1: 0.148
- O=C(N[C@H]1SCO[C@@]2(NO)CCN[C@H]12)C1CCCCC1: 0.237

### C4H7NS

- C[C@H](S)CC#N: 0.000
- C1C[C@H]2S[C@H]2N1: 0.500
- C=C(S)/C=C/N: 0.786
- SN1C=CCC1: 1.013
- C=C/C=N/SC: 1.125
- CSC=C=CN: 1.588
- NCC=C=CS: 1.716
- NC[C@H]1C=C1S: 2.448